Computed electron affinities of radicals (isolated molecules, 298.15 K, ±0.5 kcal/mol)

radical,anion,electron affinity (kcal/mol)
[CH2]S(=O)(=O)C1COC(S(C)(=O)=O)C1,[CH2-]S(=O)(=O)C1COC(S(C)(=O)=O)C1,61.8
CS(=O)(=O)[C]1COC(S(C)(=O)=O)C1,CS(=O)(=O)[C-]1COC(S(C)(=O)=O)C1,57.1
CS(=O)(=O)[C]1CC(S(C)(=O)=O)CO1,CS(=O)(=O)[C-]1CC(S(C)(=O)=O)CO1,49.2
[CH2]S(=O)(=O)C1CC(S(C)(=O)=O)CO1,[CH2-]S(=O)(=O)C1CC(S(C)(=O)=O)CO1,64.0
[CH2]S(=O)(=O)C1COC(S)C1,[CH2-]S(=O)(=O)C1COC(S)C1,58.7
CS(=O)(=O)[C]1COC(S)C1,CS(=O)(=O)[C-]1COC(S)C1,53.3
CS(=O)(=O)C1COC([S])C1,CS(=O)(=O)C1COC([S-])C1,65.1
[CH2]S(=O)(=O)C1COC(c2ccccc2)C1,[CH2-]S(=O)(=O)C1COC(c2ccccc2)C1,58.2
CS(=O)(=O)[C]1COC(c2ccccc2)C1,CS(=O)(=O)[C-]1COC(c2ccccc2)C1,51.8
[CH2]S(=O)(=O)OC1CC(CO)CO1,[CH2-]S(=O)(=O)OC1CC(CO)CO1,63.6
CS(=O)(=O)OC1CC(C[O])CO1,CS(=O)(=O)OC1CC(C[O-])CO1,59.6
[CH2]S(=O)(=O)OC1CC(O)CO1,[CH2-]S(=O)(=O)OC1CC(O)CO1,60.4
CS(=O)(=O)OC1CC([O])CO1,CS(=O)(=O)OC1CC([O-])CO1,62.2
[CH2]S(=O)(=O)OC1CCCO1,[CH2-]S(=O)(=O)OC1CCCO1,54.5